**Computed conformers (gas phase, atoms numbered as in the SMILES, hydrogens last, ±0.004 eV)**

N/N=C/C=C/[SiH3]:

conformer  shape                               energy above the lowest (eV)
1          H7-N1-N2-C3 155°; N2-C3-C4-C5 180°  0.000
2          H7-N1-N2-C3 -154°; N2-C3-C4-C5 4°   0.128

CN(C)[C@@H]1CCN(CO)C1:

conformer  shape                                                   energy above the lowest (eV)
1          C1-N2-C4-C5 -65°; C6-N7-C8-O9 -59°; N7-C8-O9-H24 -76°   0.000
2          C1-N2-C4-C5 -58°; C6-N7-C8-O9 67°; N7-C8-O9-H24 -75°    0.025
3          C1-N2-C4-C5 -176°; C6-N7-C8-O9 -69°; N7-C8-O9-H24 -51°  0.035
4          C1-N2-C4-C5 -178°; C6-N7-C8-O9 61°; N7-C8-O9-H24 77°    0.036
5          C1-N2-C4-C5 -174°; C6-N7-C8-O9 -60°; N7-C8-O9-H24 -78°  0.081

C#C[C@H]1CC[C@@H](c2ccc(Cl)cc2)CC1:

conformer  shape                                                   energy above the lowest (eV)
1          C5-C6-C7-C8 -118°; C2 on C3 axial; C7 on C6 equatorial  0.000
2          C5-C6-C7-C8 67°                                         0.279
3          C5-C6-C7-C8 60°                                         0.306

C#C[C@H]1CC[C@H](c2ccc(Cl)cc2)CC1:

conformer  shape                                                       energy above the lowest (eV)
1          C5-C6-C7-C8 118°; C2 on C3 equatorial; C7 on C6 equatorial  0.000
2          C5-C6-C7-C8 113°                                            0.277
3          C5-C6-C7-C8 -70°                                            0.299